Bond strengths, computed (gas phase, 298.15 K, from a machine-learned potential, ±2 kJ/mol)

CC#Cc1ncccc1CC

| bond | radicals formed | bond dissociation enthalpy (kJ/mol) |
| --- | --- | --- |
| C-C | [CH2]c1cccnc1C#CC + [CH3] | 324.8 |
| C-H | CC#Cc1ncccc1[CH]C + [H] | 365.7 |
| C-H | [CH2]C#Cc1ncccc1CC + [H] | 370.8 |
| C-H | [CH2]Cc1cccnc1C#CC + [H] | 427.5 |
| C-C | CC#Cc1[c]cccn1 + [CH2]C | 435.7 |
| C-H | CC#Cc1n[c]ccc1CC + [H] | 448.6 |
| C-H | CC#Cc1ncc[c]c1CC + [H] | 468.4 |
| C-H | CC#Cc1nc[c]cc1CC + [H] | 473.6 |
| C-C | [CH3] + [C]#Cc1ncccc1CC | 522.0 |
| C-C | [C]#CC + CCc1[c]nccc1 | 558.8 |

CC(=O)Cc1ccccn1

| bond | radicals formed | bond dissociation enthalpy (kJ/mol) |
| --- | --- | --- |
| C-C | C[C]=O + [CH2]c1ccccn1 | 304.8 |
| C-C | [CH3] + O=[C]Cc1ccccn1 | 357.0 |
| C-H | CC(=O)[CH]c1ccccn1 + [H] | 364.3 |
| C-C | [CH2]C(C)=O + [c]1ccccn1 | 392.6 |
| C-H | [CH2]C(=O)Cc1ccccn1 + [H] | 402.1 |
| C-H | CC(=O)Cc1ccc[c]n1 + [H] | 449.8 |
| C-H | CC(=O)Cc1c[c]ccn1 + [H] | 469.1 |
| C-H | CC(=O)Cc1[c]cccn1 + [H] | 475.1 |
| C-H | CC(=O)Cc1cc[c]cn1 + [H] | 475.6 |

CC(=O)Cc1cccnc1Cc1ccccc1

| bond | radicals formed | bond dissociation enthalpy (kJ/mol) |
| --- | --- | --- |
| C-C | C[C]=O + [CH2]c1cccnc1Cc1ccccc1 | 306.1 |
| C-H | CC(=O)[CH]c1cccnc1Cc1ccccc1 + [H] | 359.1 |
| C-C | [CH3] + O=[C]Cc1cccnc1Cc1ccccc1 | 359.7 |
| C-H | CC(=O)Cc1cccnc1[CH]c1ccccc1 + [H] | 365.2 |
| C-C | CC(=O)Cc1[c]nccc1 + [CH2]c1ccccc1 | 371.8 |
| C-C | [CH2]c1ncccc1CC(C)=O + [c]1ccccc1 | 391.7 |
| C-H | [CH2]C(=O)Cc1cccnc1Cc1ccccc1 + [H] | 403.7 |
| C-C | [CH2]C(C)=O + [c]1cccnc1Cc1ccccc1 | 414.4 |
| C-H | CC(=O)Cc1cc[c]nc1Cc1ccccc1 + [H] | 449.3 |
| C-H | CC(=O)Cc1[c]ccnc1Cc1ccccc1 + [H] | 470.1 |
| C-H | CC(=O)Cc1cccnc1Cc1c[c]ccc1 + [H] | 471.7 |
| C-H | CC(=O)Cc1cccnc1Cc1cc[c]cc1 + [H] | 472.6 |
| C-H | CC(=O)Cc1cccnc1Cc1[c]cccc1 + [H] | 472.9 |
| C-H | CC(=O)Cc1c[c]cnc1Cc1ccccc1 + [H] | 474.2 |